Conformers (calculated, gas phase, atoms numbered as in the SMILES, hydrogens last, from a machine-learned potential, ±0.1 kcal/mol)

C=CCCC(=O)NCCN

| conformer | shape | energy above the lowest (kcal/mol) |
| --- | --- | --- |
| 1 | C1-C2-C3-C4 118°; C2-C3-C4-C5 64°; C3-C4-C5-O6 35°; C4-C5-N7-C8 -178°; C5-N7-C8-C9 146° | 0.00 |
| 2 | C1-C2-C3-C4 111°; C2-C3-C4-C5 -68°; C3-C4-C5-O6 -52°; C4-C5-N7-C8 -178°; C5-N7-C8-C9 98° | 0.10 |
| 3 | C1-C2-C3-C4 119°; C2-C3-C4-C5 177°; C3-C4-C5-O6 4°; C4-C5-N7-C8 178°; C5-N7-C8-C9 154° | 0.77 |
| 4 | C1-C2-C3-C4 120°; C2-C3-C4-C5 -57°; C3-C4-C5-O6 139°; C4-C5-N7-C8 171°; C5-N7-C8-C9 175° | 1.17 |
| 5 | C1-C2-C3-C4 123°; C2-C3-C4-C5 -56°; C3-C4-C5-O6 120°; C4-C5-N7-C8 179°; C5-N7-C8-C9 -97° | 1.55 |

C=CC[C@@H](CNC(C)=O)OC(C)=O

| conformer | shape | energy above the lowest (kcal/mol) |
| --- | --- | --- |
| 1 | C1-C2-C3-C4 116°; C2-C3-C4-C5 175°; C3-C4-C5-N6 -177°; C4-C5-N6-C7 -172°; C5-N6-C7-C8 -179°; hydrogen bond N6-H···O13 2.11 Å | 0.00 |
| 2 | C1-C2-C3-C4 -119°; C2-C3-C4-C5 71°; C3-C4-C5-N6 -174°; C4-C5-N6-C7 -175°; C5-N6-C7-C8 179°; hydrogen bond N6-H···O13 2.08 Å | 0.23 |
| 3 | C1-C2-C3-C4 120°; C2-C3-C4-C5 -58°; C3-C4-C5-N6 -172°; C4-C5-N6-C7 -176°; C5-N6-C7-C8 -179°; hydrogen bond N6-H···O13 2.09 Å | 0.41 |
| 4 | C1-C2-C3-C4 120°; C2-C3-C4-C5 175°; C3-C4-C5-N6 60°; C4-C5-N6-C7 91°; C5-N6-C7-C8 -177° | 0.52 |
| 5 | C1-C2-C3-C4 -118°; C2-C3-C4-C5 176°; C3-C4-C5-N6 -71°; C4-C5-N6-C7 100°; C5-N6-C7-C8 176° | 0.82 |